Conformers (calculated, isolated molecules, atoms numbered as in the SMILES, hydrogens last, ±0.004 eV):

CCO[C@@](C(=O)C(N)N)(c1cccc(N)c1)c1cccnn1:

| conformer | shape | relative energy (eV) |
| --- | --- | --- |
| 1 | C1-C2-O3-C4 -154°; C2-O3-C4-C5 70°; O3-C4-C5-O6 1°; C4-C5-C7-N8 -94°; C5-C7-N8-H29 -51° | 0.000 |
| 2 | C1-C2-O3-C4 -165°; C2-O3-C4-C5 -174°; O3-C4-C5-O6 150°; C4-C5-C7-N8 90°; C5-C7-N8-H29 53° | 0.015 |
| 3 | C1-C2-O3-C4 116°; C2-O3-C4-C5 -63°; O3-C4-C5-O6 105°; C4-C5-C7-N8 10°; C5-C7-N8-H29 63° | 0.047 |
| 4 | C1-C2-O3-C4 108°; C2-O3-C4-C5 66°; O3-C4-C5-O6 -145°; C4-C5-C7-N8 -125°; C5-C7-N8-H29 -172° | 0.076 |
| 5 | C1-C2-O3-C4 173°; C2-O3-C4-C5 -67°; O3-C4-C5-O6 145°; C4-C5-C7-N8 -103°; C5-C7-N8-H29 -178° | 0.112 |

CCO[C@@H](C(=O)[C@@H]1CN(C(F)(F)F)CN1)c1ccnc(C(C)=O)c1:

| conformer | shape | relative energy (eV) |
| --- | --- | --- |
| 1 | C1-C2-O3-C4 179°; C2-O3-C4-C5 163°; O3-C4-C5-O6 -164°; C4-C5-C7-C8 -77°; C8-N9-C10-F11 61°; hydrogen bond N15-H···O6 2.16 Å | 0.000 |
| 2 | C1-C2-O3-C4 -178°; C2-O3-C4-C5 164°; O3-C4-C5-O6 -159°; C4-C5-C7-C8 -82°; C8-N9-C10-F11 -60° | 0.091 |
| 3 | C1-C2-O3-C4 177°; C2-O3-C4-C5 160°; O3-C4-C5-O6 -157°; C4-C5-C7-C8 168°; C8-N9-C10-F11 -59° | 0.105 |
| 4 | C1-C2-O3-C4 177°; C2-O3-C4-C5 159°; O3-C4-C5-O6 -158°; C4-C5-C7-C8 163°; C8-N9-C10-F11 59°; hydrogen bond N15-H···O3 2.24 Å | 0.113 |
| 5 | C1-C2-O3-C4 179°; C2-O3-C4-C5 73°; O3-C4-C5-O6 8°; C4-C5-C7-C8 -109°; C8-N9-C10-F11 179° | 0.149 |

CCO[C@@H](C(=O)[C@H]1CN(C(F)(F)F)CN1)c1ccnc(C(C)=O)c1:

| conformer | shape | relative energy (eV) |
| --- | --- | --- |
| 1 | C1-C2-O3-C4 178°; C2-O3-C4-C5 160°; O3-C4-C5-O6 161°; C4-C5-C7-C8 83°; C8-N9-C10-F11 61° | 0.000 |
| 2 | C1-C2-O3-C4 70°; C2-O3-C4-C5 134°; O3-C4-C5-O6 -170°; C4-C5-C7-C8 65°; C8-N9-C10-F11 -180°; hydrogen bond N15-H···O6 2.12 Å | 0.033 |
| 3 | C1-C2-O3-C4 -82°; C2-O3-C4-C5 162°; O3-C4-C5-O6 -167°; C4-C5-C7-C8 72°; C8-N9-C10-F11 -178° | 0.038 |
| 4 | C1-C2-O3-C4 -85°; C2-O3-C4-C5 158°; O3-C4-C5-O6 154°; C4-C5-C7-C8 178°; C8-N9-C10-F11 62° | 0.091 |
| 5 | C1-C2-O3-C4 179°; C2-O3-C4-C5 70°; O3-C4-C5-O6 18°; C4-C5-C7-C8 78°; C8-N9-C10-F11 179°; hydrogen bond N15-H···O6 2.18 Å | 0.115 |